## Bonds broken and formed, calculated (isolated molecules, 298.15 K, bond dissociation enthalpies in kcal/mol, machine-learned potential, ±0.5 kcal/mol)

COC(C)CNC(C)=O + C → COC(C)C + CNC(C)=O; broken C-C in COC(C)CNC(C)=O 80.8, C-H in C 104.7; formed C-C in COC(C)C 85.8, C-H in CNC(C)=O 93.7; ΔH 185.5 - 179.5 = 6.0 kcal/mol

COC(C)CSC + Cl → COC(C)C(Cl)SC + [H][H]; broken C-H in COC(C)CSC 91.9, Cl-H in Cl 103.0; formed C-Cl in COC(C)C(Cl)SC 75.3, H-H in [H][H] 104.1; ΔH 194.9 - 179.4 = 15.5 kcal/mol

COCC(C)NC(C)=O + [H][H] → CO + CC(=O)NC(C)C; broken O-C in COCC(C)NC(C)=O 87.5, H-H in [H][H] 104.1; formed O-H in CO 104.7, C-H in CC(=O)NC(C)C 102.1; ΔH 191.6 - 206.8 = -15.2 kcal/mol